Computed reaction enthalpies from bond strengths (gas phase, 298.15 K, bond dissociation enthalpies in kcal/mol, ±0.6 kcal/mol)

O=[N+]([O-])c1ccc(C(=CBr)C2CC2)cc1 + N -> NC1CC1 + O=[N+]([O-])c1ccc(C=CBr)cc1
Broken: C-C in O=[N+]([O-])c1ccc(C(=CBr)C2CC2)cc1 101.1, N-H in N 107.2
Formed: C-N in NC1CC1 95.6, C-H in O=[N+]([O-])c1ccc(C=CBr)cc1 101.8
ΔH = 208.3 - 197.4 = 10.9 kcal/mol

OC(=COc1ccccc1)C1CC1 + F -> Fc1ccccc1 + OC=C(O)C1CC1
Broken: C-O in OC(=COc1ccccc1)C1CC1 64.7, F-H in F 136.3
Formed: C-F in Fc1ccccc1 126.6, O-H in OC=C(O)C1CC1 68.6
ΔH = 201.0 - 195.2 = 5.8 kcal/mol

OC(=Cc1ccc(F)cc1)C1CC1 + C -> CC(=Cc1ccc(F)cc1)C1CC1 + O
Broken: C-O in OC(=Cc1ccc(F)cc1)C1CC1 107.0, C-H in C 104.7
Formed: C-C in CC(=Cc1ccc(F)cc1)C1CC1 96.3, O-H in O 118.6
ΔH = 211.7 - 214.9 = -3.2 kcal/mol

OCC=C(F)C1CC1 + ClCl -> OCCl + FC(=CCl)C1CC1
Broken: C-C in OCC=C(F)C1CC1 100.8, Cl-Cl in ClCl 57.8
Formed: C-Cl in OCCl 83.2, C-Cl in FC(=CCl)C1CC1 95.9
ΔH = 158.6 - 179.1 = -20.5 kcal/mol